Bond strengths (computed, gas phase, 298.15 K, machine-learned potential, ±2 kJ/mol):

O=C(O)CC(=O)NCCl

bond: radicals formed, bond dissociation enthalpy (kJ/mol)
- O-H: [O]C(=O)CC(=O)NCCl + [H], 469
- N-H: O=C(O)CC(=O)[N]CCl + [H], 466
- C-O: O=[C]CC(=O)NCCl + [OH], 463
- C-N: O=[C]CC(=O)O + [NH]CCl, 415
- C-N: [NH]C(=O)CC(=O)O + [CH2]Cl, 406
- C-H: O=C(O)CC(=O)N[CH]Cl + [H], 396
- C-H: O=C(O)[CH]C(=O)NCCl + [H], 389
- C-C: O=[C]O + [CH2]C(=O)NCCl, 380
- C-C: [CH2]C(=O)O + O=[C]NCCl, 357
- C-Cl: [CH2]NC(=O)CC(=O)O + [Cl], 330

O=C(O)CC(=O)NC[N+](=O)[O-]

- N-H: O=C(O)CC(=O)[N]C[N+](=O)[O-] + [H], 474
- O-H: [O]C(=O)CC(=O)NC[N+](=O)[O-] + [H], 471
- C-O: O=[C]CC(=O)NC[N+](=O)[O-] + [OH], 465
- C-N: O=[C]CC(=O)O + [NH]C[N+](=O)[O-], 416
- C-N: [NH]C(=O)CC(=O)O + [CH2][N+](=O)[O-], 416
- C-H: O=C(O)[CH]C(=O)NC[N+](=O)[O-] + [H], 391
- C-C: O=[C]O + [CH2]C(=O)NC[N+](=O)[O-], 374
- C-H: O=C(O)CC(=O)N[CH][N+](=O)[O-] + [H], 374
- C-C: [CH2]C(=O)O + O=[C]NC[N+](=O)[O-], 364
- C-N: [CH2]NC(=O)CC(=O)O + O=[N+][O-], 235

O=C(O)CCNC(=O)C[N+](=O)[O-]

- N-H: O=C(O)CC[N]C(=O)C[N+](=O)[O-] + [H], 466
- O-H: [O]C(=O)CCNC(=O)C[N+](=O)[O-] + [H], 465
- C-O: O=[C]CCNC(=O)C[N+](=O)[O-] + [OH], 462
- C-N: [NH]CCC(=O)O + O=[C]C[N+](=O)[O-], 425
- C-N: [CH2]CC(=O)O + [NH]C(=O)C[N+](=O)[O-], 422
- C-H: O=C(O)[CH]CNC(=O)C[N+](=O)[O-] + [H], 407
- C-H: O=C(O)CCNC(=O)[CH][N+](=O)[O-] + [H], 402
- C-H: O=C(O)C[CH]NC(=O)C[N+](=O)[O-] + [H], 401
- C-C: O=[C]O + [CH2]CNC(=O)C[N+](=O)[O-], 398
- C-C: O=[C]NCCC(=O)O + [CH2][N+](=O)[O-], 358
- C-C: [CH2]C(=O)O + [CH2]NC(=O)C[N+](=O)[O-], 342
- C-N: [CH2]C(=O)NCCC(=O)O + O=[N+][O-], 229

O=C(O)CCNC(=O)Cc1ccncc1

- C-H: O=C(O)CCNC(=O)Cc1[c]cncc1 + [H], 474
- O-H: [O]C(=O)CCNC(=O)Cc1ccncc1 + [H], 468
- C-O: O=[C]CCNC(=O)Cc1ccncc1 + [OH], 466
- N-H: O=C(O)CC[N]C(=O)Cc1ccncc1 + [H], 459
- C-H: O=C(O)CCNC(=O)Cc1c[c]ncc1 + [H], 450
- C-N: [NH]CCC(=O)O + O=[C]Cc1ccncc1, 421
- C-N: [CH2]CC(=O)O + [NH]C(=O)Cc1ccncc1, 418
- C-C: [CH2]C(=O)NCCC(=O)O + [c]1ccncc1, 418
- C-H: O=C(O)[CH]CNC(=O)Cc1ccncc1 + [H], 405
- C-C: O=[C]O + [CH2]CNC(=O)Cc1ccncc1, 403
- C-H: O=C(O)C[CH]NC(=O)Cc1ccncc1 + [H], 399
- C-H: O=C(O)CCNC(=O)[CH]c1ccncc1 + [H], 377
- C-C: [CH2]C(=O)O + [CH2]NC(=O)Cc1ccncc1, 346
- C-C: O=[C]NCCC(=O)O + [CH2]c1ccncc1, 325

O=C(O)CNC(=O)CBr

- N-H: O=C(O)C[N]C(=O)CBr + [H], 468
- O-H: [O]C(=O)CNC(=O)CBr + [H], 468
- C-O: O=[C]CNC(=O)CBr + [OH], 465
- C-N: [NH]CC(=O)O + O=[C]CBr, 408
- C-H: O=C(O)CNC(=O)[CH]Br + [H], 394
- C-N: [CH2]C(=O)O + [NH]C(=O)CBr, 393
- C-C: O=[C]NCC(=O)O + [CH2]Br, 364
- C-C: O=[C]O + [CH2]NC(=O)CBr, 359
- C-H: O=C(O)[CH]NC(=O)CBr + [H], 355
- C-Br: [CH2]C(=O)NCC(=O)O + [Br], 275

O=C(O)CNC(=O)CC1CC1

- C-O: O=[C]CNC(=O)CC1CC1 + [OH], 466
- O-H: [O]C(=O)CNC(=O)CC1CC1 + [H], 465
- N-H: O=C(O)C[N]C(=O)CC1CC1 + [H], 463
- C-H: O=C(O)CNC(=O)CC1[CH]C1 + [H], 457
- C-H: O=C(O)CNC(=O)C[C]1CC1 + [H], 445
- C-N: [NH]CC(=O)O + O=[C]CC1CC1, 409
- C-C: [CH2]C(=O)NCC(=O)O + [CH]1CC1, 400
- C-H: O=C(O)CNC(=O)[CH]C1CC1 + [H], 390
- C-N: [CH2]C(=O)O + [NH]C(=O)CC1CC1, 389
- C-C: O=[C]NCC(=O)O + [CH2]C1CC1, 362
- C-C: O=[C]O + [CH2]NC(=O)CC1CC1, 361
- C-H: O=C(O)[CH]NC(=O)CC1CC1 + [H], 349